## Calculated conformers (isolated molecules, atoms numbered as in the SMILES, hydrogens last, machine-learned potential, ±0.4 kJ/mol)

### COC(=O)c1cnc([C@H](C)c2cccnc2C=O)c(/C=N\O)c1

{"conformer": "1", "shape": "C1-O2-C3-O4 0°; O2-C3-C5-C6 0°; N7-C8-C9-C10 87°; C8-C9-C11-C12 106°; N15-C16-C17-O18 180°", "delta_e_kj_per_mol": 0.00}
{"conformer": "2", "shape": "C1-O2-C3-O4 0°; O2-C3-C5-C6 -179°; N7-C8-C9-C10 20°; C8-C9-C11-C12 54°; N15-C16-C17-O18 179°", "delta_e_kj_per_mol": 1.72}
{"conformer": "3", "shape": "C1-O2-C3-O4 0°; O2-C3-C5-C6 1°; N7-C8-C9-C10 19°; C8-C9-C11-C12 54°; N15-C16-C17-O18 178°", "delta_e_kj_per_mol": 1.83}
{"conformer": "4", "shape": "C1-O2-C3-O4 0°; O2-C3-C5-C6 -4°; N7-C8-C9-C10 -80°; C8-C9-C11-C12 120°; N15-C16-C17-O18 172°", "delta_e_kj_per_mol": 14.59}

### COC[C@H](CCCO)OC(C)=O

{"conformer": "1", "shape": "C1-O2-C3-C4 76°; O2-C3-C4-C5 177°; C3-C4-C5-C6 -177°; C4-C5-C6-C7 -55°; C5-C6-C7-O8 -56°", "delta_e_kj_per_mol": 0.00}
{"conformer": "2", "shape": "C1-O2-C3-C4 78°; O2-C3-C4-C5 176°; C3-C4-C5-C6 179°; C4-C5-C6-C7 -179°; C5-C6-C7-O8 62°", "delta_e_kj_per_mol": 2.23}
{"conformer": "3", "shape": "C1-O2-C3-C4 -177°; O2-C3-C4-C5 179°; C3-C4-C5-C6 167°; C4-C5-C6-C7 57°; C5-C6-C7-O8 52°", "delta_e_kj_per_mol": 3.38}
{"conformer": "4", "shape": "C1-O2-C3-C4 179°; O2-C3-C4-C5 55°; C3-C4-C5-C6 -180°; C4-C5-C6-C7 -54°; C5-C6-C7-O8 -55°", "delta_e_kj_per_mol": 3.44}
{"conformer": "5", "shape": "C1-O2-C3-C4 78°; O2-C3-C4-C5 44°; C3-C4-C5-C6 67°; C4-C5-C6-C7 -107°; C5-C6-C7-O8 71°; hydrogen bond O8-H···O2 1.90 Å", "delta_e_kj_per_mol": 3.68}